Computed geometry (isolated molecules, Å, at the energy minimum)

N#C[C@](N)(CN)Cc1ccc(Cl)cc1, C10H12ClN3:

26
N#C[C@](N)(CN)Cc1ccc(Cl)cc1 C10H12ClN3
H -0.0383 1.6030 1.1626
C -1.7298 -0.7026 -0.6373
N -3.3272 -0.6222 1.7189
H 2.2071 -0.1835 -3.5152
C -1.2172 -0.0700 0.6076
H -1.1994 -1.6846 1.8144
C -2.4299 0.4712 1.3724
C 2.1325 0.3771 0.3023
C 2.1788 -0.0244 -2.4477
H -3.8820 -0.8981 0.9190
H 4.1855 -0.2769 0.2743
C 3.2964 -0.0788 -0.3055
N -0.5267 -1.0102 1.4690
C 3.3067 -0.2775 -1.6790
H -2.8958 1.2631 0.7775
H 0.1976 -1.5028 0.9631
C 0.9837 0.6365 -0.4453
H 2.1150 0.5294 1.3731
C -0.2800 1.0894 0.2317
H -2.0440 0.9086 2.2922
Cl 4.7505 -0.8473 -2.4458
H -0.8240 1.7830 -0.4113
H 0.1430 0.6246 -2.4227
H -3.9659 -0.3454 2.4494
C 1.0239 0.4325 -1.8249
N -2.1602 -1.1941 -1.5929

Rotational constants (GHz): 1.639, 0.274, 0.257

N#C[C@](N)(CN)Cc1ccc(F)cc1, C10H12FN3:

26
N#C[C@](N)(CN)Cc1ccc(F)cc1 C10H12FN3
N -3.7816 -0.0344 -0.1760
H -0.3213 -0.0228 1.9699
H 1.2613 1.7848 1.2326
H -2.7484 -0.0919 1.7094
H -2.6892 -1.5602 0.7170
N -1.2226 -0.6861 -1.2195
H -0.4199 -0.3297 -1.7214
C -1.3465 -0.0535 0.0796
N -1.3706 2.5870 -0.0697
H -4.6330 -0.5285 0.0457
H 3.4899 2.2795 0.2511
C -0.1996 -0.5049 0.9987
C 1.1648 -0.2094 0.4393
C -2.6908 -0.4714 0.6844
H 1.3786 -2.1281 -0.4933
C 3.0135 1.3226 0.0988
H -0.3201 -1.5801 1.1337
F 4.8508 0.6224 -1.1833
H -3.9636 0.9530 -0.0504
C 1.8369 -1.1627 -0.3264
H -2.0584 -0.4860 -1.7562
C -1.3435 1.4315 -0.0054
H 3.6146 -1.6228 -1.4698
C 3.0836 -0.8914 -0.8791
C 1.7690 1.0319 0.6450
C 3.6462 0.3512 -0.6546

Rotational constants (GHz): 1.692, 0.352, 0.323

N#C[C@](N)(CN)Oc1ccccc1, C9H11N3O:

24
N#C[C@](N)(CN)Oc1ccccc1 C9H11N3O
C -2.1233 1.3536 1.6798
C -0.0644 0.6963 0.6300
N 0.4504 -0.1597 -3.2297
C 1.3912 -0.8171 -2.3357
N -0.4751 -1.6254 -1.0366
N 2.4113 -2.1557 0.6765
H -1.8485 1.1522 -0.4533
H 0.7178 -0.3032 -4.1921
C 1.6650 -1.6250 -0.0287
H -0.9855 -1.6255 -0.1652
H 0.4468 0.8356 -3.0547
C -0.1792 0.8838 3.0191
H 1.5959 0.3218 1.9295
H 2.3473 -0.3012 -2.2246
H 1.5757 -1.8289 -2.6888
C -1.5159 1.2568 2.9271
H -2.0796 1.4760 3.8223
C 0.5549 0.6037 1.8715
H -3.1594 1.6509 1.6020
C -1.3994 1.0713 0.5265
O 0.6582 0.4668 -0.5251
H 0.2987 0.8147 3.9859
C 0.7493 -0.9125 -0.9527
H -1.0324 -1.2292 -1.7830

Rotational constants (GHz): 1.442, 0.576, 0.465

N#C[C@](N)(CN)c1ccc(Cl)cc1, C9H10ClN3:

23
N#C[C@](N)(CN)c1ccc(Cl)cc1 C9H10ClN3
C 0.5512 -1.6974 1.2844
H 0.9559 -3.4402 -0.7166
C -0.2264 -1.0433 0.2004
C 0.3792 -1.5205 -1.1343
H 0.3415 -3.2554 -2.2149
C 1.1357 2.4495 0.9421
H -0.2029 -1.0445 -1.9219
N 1.1515 -2.2550 2.1020
C 0.9984 1.0661 0.9253
H -1.9032 0.8088 -0.7885
H 1.9769 2.9163 1.4320
C 0.1705 3.2324 0.3264
H -1.6669 -2.4325 -0.0171
H 1.4080 -1.1546 -1.1952
N 0.2426 -2.9644 -1.2536
N -1.6211 -1.4475 0.2173
C -0.0924 0.4678 0.2996
H 1.7441 0.4567 1.4181
H -2.0268 -1.3090 1.1333
H -1.6676 3.2829 -0.7723
Cl 0.3282 4.9555 0.3496
C -1.0513 1.2727 -0.3138
C -0.9251 2.6557 -0.3021

Rotational constants (GHz): 1.734, 0.340, 0.314

N#C[C@](N)(CO)C[C@H]1CO1, C6H10N2O2:

20
N#C[C@](N)(CO)C[C@H]1CO1 C6H10N2O2
C -1.0924 0.6814 -1.5130
H 1.3114 0.8001 -2.5784
H 0.8616 -0.9648 0.7048
C -1.0799 -0.9230 2.5396
H 0.5991 2.3635 -0.6075
N -2.0717 0.9368 -2.0742
C -1.1863 -0.5304 1.1372
H 0.8917 -0.9117 -2.4069
N 0.7108 1.5092 -0.0775
C -0.0703 -0.7923 0.1686
O 2.4417 -0.3201 -1.2490
H -0.3025 -1.6911 -0.4051
H -0.1746 -1.4086 2.8806
H -2.1792 -0.4365 0.7110
H 2.6028 0.4080 -0.6363
C 1.2161 -0.0253 -1.8646
H -1.9777 -1.1285 3.1062
C 0.1699 0.3656 -0.8076
H 0.2463 1.6212 0.8148
O -0.9170 0.4464 2.1573

Rotational constants (GHz): 1.785, 1.018, 0.791

N#C[C@](N)(CO)CCCl, C5H9ClN2O:

18
N#C[C@](N)(CO)CCCl C5H9ClN2O
H -0.8415 -1.5724 -0.5997
H 1.9125 -0.5379 0.6372
C -0.1480 0.8224 -1.5579
H -1.1621 1.2263 -1.5391
C 0.1970 0.2374 -0.1830
Cl -1.8125 -2.6983 1.8816
O 0.7928 1.7890 -1.9696
H 0.3869 -2.0097 1.5106
H 2.1391 0.3042 -0.7418
C 0.1471 1.3563 0.7932
H -0.5735 -0.7631 2.3364
C -0.8460 -0.8193 0.1880
H -0.0963 0.0101 -2.2797
H 0.6449 2.5945 -1.4670
H -1.8339 -0.3583 0.2211
N 1.5229 -0.3523 -0.2769
C -0.5615 -1.4808 1.5199
N 0.1322 2.2519 1.5267

Rotational constants (GHz): 2.538, 0.660, 0.600